**Isomers of C17H28ClNOS, computed (isolated molecules, 298.15 K, ±1.3 kJ/mol)**

isomer: ΔH relative to the lowest isomer listed (kJ/mol)
CC(=O)[C@@]1(Cl)CCC[C@@H]2[C@@H](N(C)C)CC[C@@]23CSCC[C@H]31: 0
CC(=O)[C@@]1(Cl)CCC[C@@H]2[C@H](N(C)C)CC[C@]23CSCC[C@@H]31: 17
CC(=O)[C@@]1(Cl)CCC[C@H]2[C@@H](N(C)C)CC[C@@]23CSCC[C@@H]31: 18
CC(=O)[C@@]1(Cl)CCC[C@@H]2[C@H](N(C)C)CC[C@]23CSCC[C@H]31: 28